# Deprotonation enthalpies of O=[N+]([O-])C1CC1C=CCc1ccccc1 (computed, gas phase, 298.15 K, from a machine-learned potential, ±0.03 eV)

ion formed	atom	deprotonation enthalpy (eV)
O=[N+]([O-])[C-]1CC1C=CCc1ccccc1	C	15.730